# Tautomers, computed (isolated molecules, 298.15 K, ±0.03 eV)

tautomer A: tautomer B | ΔH (A to B) (eV) | ΔG (A to B) (eV) | B at equilibrium (%)
CC(C)(C)CC(=O)c1cccc(C=O)c1: CC(C)(C)C=C(O)c1cccc(C=O)c1 | 0.526 | 0.512 | <1
CC(C)(C)CC(=O)c1cccc(Cl)c1: CC(C)(C)C=C(O)c1cccc(Cl)c1 | 0.525 | 0.510 | <1
CC(C)(C)CC(=O)c1cccc(O)c1: CC(C)(C)C=C(O)C1=CC=CC(=O)C1 | 1.215 | 1.170 | <1
CC(C)(C)CC(=O)c1cccc(O)c1: CC(C)(C)CC(=O)C1=CC=CC(=O)C1 | 0.777 | 0.742 | <1
CC(C)(C)CC(=O)c1cccc(O)c1: CC(C)(C)C=C(O)c1cccc(O)c1 | 0.539 | 0.527 | <1
CC(C)(C)CC(=O)c1cccc(S(C)(=O)=O)c1: CC(C)(C)C=C(O)c1cccc(S(C)(=O)=O)c1 | 0.515 | 0.495 | <1
CC(C)(C)CC(=O)c1cccc(S)c1: CC(C)(C)C=C(O)c1cccc(S)c1 | 0.547 | 0.518 | <1
CC(C)(C)CC(=O)c1cccc(S)c1: CC(C)(C)CC(=O)C1=CC=CC(=S)C1 | 1.043 | 1.042 | <1
CC(C)(C)CC(=O)c1cccc(S)c1: CC(C)(C)C=C(O)C1=CC=CC(=S)C1 | 1.482 | 1.464 | <1
CC(C)(C)CC(=O)c1cccc([N+](=O)[O-])c1: CC(C)(C)C=C(O)c1cccc([N+](=O)[O-])c1 | 0.502 | 0.488 | <1